Geometry (calculated, gas phase, Å, at the energy minimum):

20
C8H10O2
H 2.8214 0.4018 0.9927
C -1.5061 -0.0971 -0.5744
O -2.7288 1.2288 -2.0368
H 1.3112 -1.7161 1.8945
C -1.8169 1.2661 -1.0342
H 0.4635 0.9557 1.5584
C -0.3885 -1.8418 0.6432
H -1.1725 -2.4935 0.2750
H -2.2227 -0.8519 -0.8690
C -0.4470 -0.4521 0.1831
H 1.0784 1.2018 -1.4476
C 2.0668 0.1832 0.2522
C 0.6301 0.4897 0.5957
H 1.6083 2.3343 -0.1283
C 1.3553 1.3253 -0.4117
H -2.9052 2.1496 -2.2655
H 2.2535 -0.6984 -0.3428
H 0.4679 -3.3604 1.8203
C 0.5166 -2.3306 1.4987
O -1.3852 2.3058 -0.6035

Structure: C=C/C(=C/C(=O)O)C1CC1

26
C9H15NO
H 0.5322 3.3940 0.9920
H -2.0818 2.2462 -0.4498
H -1.7690 2.2095 -2.2648
H -0.5685 -3.6351 0.3291
H -0.6298 -0.0110 -2.0095
H -2.2225 -1.8995 0.2297
H 1.7158 -3.0380 -0.4214
H 1.6469 -2.5317 1.2476
H 0.3787 2.2593 2.1380
C -1.1720 -1.6372 0.2423
C 0.6190 0.0791 0.5716
C -1.2083 0.3728 -1.1744
N 0.2411 2.4389 1.1511
C -0.2493 -2.6009 0.2788
O -2.6116 0.4381 -1.4470
H 2.1318 1.5853 0.6027
C 1.0634 1.5196 0.3641
C 1.2276 -2.3346 0.2558
H 2.5794 -0.6632 0.0511
H -1.4891 0.3579 0.8997
C -0.8476 -0.1677 0.1892
C -1.8752 1.6621 -1.3363
H 0.9565 1.7898 -0.6886
H 0.7013 -0.1393 1.6442
H 1.3963 -0.7941 -1.2372
C 1.5344 -0.9003 -0.1579

Structure: NC[C@@H]1CCC=C[C@@H]1[C@@H]1CO1

26
C9H15NO
H -0.3532 2.5556 0.9551
H -3.1269 0.6882 2.4817
C -1.6964 0.2527 0.8527
O -2.0417 -0.9174 1.6090
C -0.2492 0.3902 0.4688
H 0.2517 -2.4416 -1.4580
H 2.7145 1.6395 -1.6704
C -2.1222 0.3635 2.2459
H -1.3722 0.5378 3.0080
H 1.8264 -0.7547 -2.0239
H 2.1888 -0.3264 -0.3607
C 0.9538 2.2739 -0.6562
H 1.2537 1.5048 -2.6152
H -0.5761 -0.0938 -1.5859
H -0.0252 -2.2849 1.4135
C 0.0941 -0.4241 -0.7815
N 0.5629 -2.4229 0.6011
H 1.1530 3.3357 -0.7385
C 0.1071 1.8420 0.2804
H 0.3349 -0.0092 1.3058
C 1.6616 1.3569 -1.6100
H -1.2145 -2.1181 -0.5415
H -2.4221 0.4973 0.0822
C -0.1386 -1.9208 -0.5820
H 0.7098 -3.4188 0.5192
C 1.5257 -0.1055 -1.1993

Structure: NC[C@@H]1CCC=C[C@H]1[C@@H]1CO1